## Bond lengths and angles, computed (gas phase, atoms numbered as in the SMILES, hydrogens last)

### C=C[C@H](N/C=C\c1ccc(N)cc1)[Si](C)(C)C

bond: length (Å)
- C1=C2: 1.334
- C2-C3: 1.496
- C3-N4: 1.461
- N4-C5: 1.387
- C5=C6: 1.345
- C6-C7: 1.473
- C7:C8: 1.398
- C8:C9: 1.388
- C9:C10: 1.396
- C10-N11: 1.400
- C10:C12: 1.395
- C12:C13: 1.388
- C3-Si14: 1.902
- Si14-C15: 1.864
- Si14-C16: 1.864
- Si14-C17: 1.872
- C13:C7: 1.399

angle: value (degrees)
- C1-C2-C3: 124.8
- C2-C3-N4: 110.7
- C2-C3-Si14: 109.9
- N4-C3-Si14: 109.6
- C3-N4-C5: 118.6
- N4-C5-C6: 126.1
- C5-C6-C7: 125.0
- C6-C7-C8: 120.8
- C6-C7-C13: 122.1
- C8-C7-C13: 117.1
- C7-C8-C9: 121.7
- C8-C9-C10: 120.6
- C9-C10-N11: 120.8
- C9-C10-C12: 118.4

### COC/C=C/c1ccccc1

bond: length (Å)
- C1-O2: 1.411
- O2-C3: 1.416
- C3-C4: 1.496
- C4=C5: 1.337
- C5-C6: 1.468
- C6:C7: 1.400
- C7:C8: 1.387
- C8:C9: 1.393
- C9:C10: 1.389
- C10:C11: 1.390
- C11:C6: 1.397

angle: value (degrees)
- C1-O2-C3: 112.3
- O2-C3-C4: 112.7
- C3-C4-C5: 123.1
- C4-C5-C6: 127.1
- C5-C6-C7: 123.0
- C5-C6-C11: 118.7
- C7-C6-C11: 118.3
- C6-C7-C8: 120.7
- C7-C8-C9: 120.4
- C8-C9-C10: 119.5
- C9-C10-C11: 120.0
- C10-C11-C6: 121.1

### Clc1ccnc(Cl)n1

bond: length (Å)
- Cl1-C2: 1.720
- C2:C3: 1.389
- C3:C4: 1.383
- C4:N5: 1.338
- N5:C6: 1.322
- C6-Cl7: 1.719
- C6:N8: 1.330
- N8:C2: 1.320

angle: value (degrees)
- Cl1-C2-C3: 119.7
- Cl1-C2-N8: 116.9
- C3-C2-N8: 123.4
- C2-C3-C4: 115.4
- C3-C4-N5: 122.9
- C4-N5-C6: 115.0
- N5-C6-Cl7: 116.3
- N5-C6-N8: 128.2
- Cl7-C6-N8: 115.5
- C6-N8-C2: 115.0